**Computed conformers of O=C(O[C@H]1N[C@H](O)O[C@H]2NCNC[C@H]12)c1ccsn1 (isolated molecules, atoms numbered as in the SMILES, hydrogens last, ±0.4 kJ/mol)**

conformer	shape	relative energy (kJ/mol)
1	O1-C2-O3-C4 1°; C2-O3-C4-N5 137°; N5-C6-O7-H23 42°; O1-C2-C15-C16 0°; O3 on C4 equatorial; O7 on C6 axial; N10 on C9 equatorial; C13 on C14 equatorial; O8 on C9 equatorial; C4 on C14 equatorial	0.0
2	O1-C2-O3-C4 2°; C2-O3-C4-N5 139°; N5-C6-O7-H23 42°; O1-C2-C15-C16 0°; O3 on C4 equatorial; O7 on C6 axial; N10 on C9 equatorial; C13 on C14 equatorial; O8 on C9 equatorial; C4 on C14 equatorial	1.3
3	O1-C2-O3-C4 4°; C2-O3-C4-N5 -60°; N5-C6-O7-H23 45°; O1-C2-C15-C16 4°; O3 on C4 equatorial; O7 on C6 axial; N10 on C9 equatorial; C13 on C14 equatorial; O8 on C9 equatorial; C4 on C14 equatorial; hydrogen bond N5-H···O1 2.15 Å	3.6
4	O1-C2-O3-C4 5°; C2-O3-C4-N5 -60°; N5-C6-O7-H23 44°; O1-C2-C15-C16 5°; O3 on C4 equatorial; O7 on C6 axial; N10 on C9 equatorial; C13 on C14 equatorial; O8 on C9 equatorial; C4 on C14 equatorial; hydrogen bond N5-H···O1 2.16 Å	4.5